**Calculated bond dissociation enthalpies (gas phase, 298.15 K, ±0.02 eV)**

CC(=O)Nc1ccc(N)nn1

bond,radicals formed,bond dissociation enthalpy (eV)
C-H,CC(=O)Nc1[c]cc(N)nn1 + [H],4.898
C-N,CC([NH])=O + Nc1cc[c]nn1,4.838
C-H,CC(=O)Nc1c[c]c(N)nn1 + [H],4.831
C-N,CC(=O)Nc1cc[c]nn1 + [NH2],4.597
N-H,CC(=O)[N]c1ccc(N)nn1 + [H],4.317
C-H,[CH2]C(=O)Nc1ccc(N)nn1 + [H],4.246
N-H,CC(=O)Nc1ccc([NH])nn1 + [H],4.062
C-C,[CH3] + Nc1ccc(N[C]=O)nn1,3.858
C-N,C[C]=O + [NH]c1ccc(N)nn1,3.666

CCC=Cc1cccc(C#N)c1

bond,radicals formed,bond dissociation enthalpy (eV)
C-C,CCC=Cc1c[c]ccc1 + [C]#N,5.802
C-C,[CH]=CCC + N#Cc1c[c]ccc1,5.111
C-H,CCC=Cc1cc[c]c(C#N)c1 + [H],4.981
C-H,CCC=Cc1[c]c(C#N)ccc1 + [H],4.932
C-H,CCC=Cc1[c]ccc(C#N)c1 + [H],4.912
C-H,CCC=Cc1c[c]cc(C#N)c1 + [H],4.910
C-H,CC[C]=Cc1cccc(C#N)c1 + [H],4.668
C-H,CCC=[C]c1cccc(C#N)c1 + [H],4.495
C-H,[CH2]CC=Cc1cccc(C#N)c1 + [H],4.413
C-C,[CH2]C + [CH]=Cc1cccc(C#N)c1,4.368
C-H,C[CH]C=Cc1cccc(C#N)c1 + [H],3.508
C-C,[CH3] + [CH2]C=Cc1cccc(C#N)c1,3.075

COCCS(C)=O

bond,radicals formed,bond dissociation enthalpy (eV)
C-H,[CH2]S(=O)CCOC + [H],4.392
C-H,COC[CH]S(C)=O + [H],4.352
C-H,[CH2]OCCS(C)=O + [H],4.206
C-H,CO[CH]CS(C)=O + [H],4.026
C-C,[CH2]OC + [CH2]S(C)=O,3.764
C-O,C[O] + [CH2]CS(C)=O,3.657
C-O,[CH3] + CS(=O)CC[O],3.640
C-S,[CH2]COC + C[S]=O,2.380
C-S,COCC[S]=O + [CH3],2.356

C#Cc1ccsc1OC

bond,radicals formed,bond dissociation enthalpy (eV)
C-C,[C]#C + COc1[c]ccs1,6.185
C-H,[C]#Cc1ccsc1OC + [H],5.388
C-H,C#Cc1c[c]sc1OC + [H],5.120
C-H,C#Cc1[c]csc1OC + [H],5.036
C-O,C#Cc1[c]scc1 + C[O],4.471
C-H,C#Cc1ccsc1O[CH2] + [H],4.249
C-O,C#Cc1ccsc1[O] + [CH3],2.092

CC(C)(C)CC(C)(C)S

bond,radicals formed,bond dissociation enthalpy (eV)
C-H,[CH2]C(C)(C)CC(C)(C)S + [H],4.389
C-H,[CH2]C(C)(S)CC(C)(C)C + [H],4.371
C-H,CC(C)(C)[CH]C(C)(C)S + [H],4.182
S-H,CC(C)(C)CC(C)(C)[S] + [H],3.747
C-C,[CH3] + C[C](C)CC(C)(C)S,3.548
C-C,C[C](C)C + [CH2]C(C)(C)S,3.453
C-C,C[C](S)CC(C)(C)C + [CH3],3.371
C-C,[CH2]C(C)(C)C + C[C](C)S,3.359
C-S,C[C](C)CC(C)(C)C + [SH],2.934

N#Cc1ccc(C2CCCCC2)cc1

bond,radicals formed,bond dissociation enthalpy (eV)
C-C,[C]#N + [c]1ccc(C2CCCCC2)cc1,5.836
C-H,N#Cc1[c]cc(C2CCCCC2)cc1 + [H],4.950
C-H,N#Cc1c[c]c(C2CCCCC2)cc1 + [H],4.882
C-C,N#Cc1cc[c]cc1 + [CH]1CCCCC1,4.476
C-H,N#Cc1ccc(C2CC[CH]CC2)cc1 + [H],4.298
C-H,N#Cc1ccc(C2C[CH]CCC2)cc1 + [H],4.294
C-H,N#Cc1ccc(C2[CH]CCCC2)cc1 + [H],4.290
C-H,N#Cc1ccc([C]2CCCCC2)cc1 + [H],3.784

[SiH3][SiH2]CCc1ccccc1

bond,radicals formed,bond dissociation enthalpy (eV)
C-H,[SiH3][SiH2]CCc1cc[c]cc1 + [H],4.900
C-H,[SiH3][SiH2]CCc1c[c]ccc1 + [H],4.881
C-H,[SiH3][SiH2]CCc1[c]cccc1 + [H],4.869
C-C,[CH2]C[SiH2][SiH3] + [c]1ccccc1,4.393
C-H,[SiH3][SiH2][CH]Cc1ccccc1 + [H],4.197
Si-H,[SiH3][SiH]CCc1ccccc1 + [H],3.878
Si-H,[SiH2][SiH2]CCc1ccccc1 + [H],3.839
C-H,[SiH3][SiH2]C[CH]c1ccccc1 + [H],3.717
C-Si,[SiH2][SiH3] + [CH2]Cc1ccccc1,3.652
Si-Si,[SiH3] + [SiH2]CCc1ccccc1,3.415
C-C,[CH2][SiH2][SiH3] + [CH2]c1ccccc1,3.245

CC(=O)N1CCC(Br)C1

bond,radicals formed,bond dissociation enthalpy (eV)
C-H,[CH2]C(=O)N1CCC(Br)C1 + [H],4.278
C-H,CC(=O)N1CC[C](Br)C1 + [H],4.268
C-H,CC(=O)N1C[CH]C(Br)C1 + [H],4.182
C-H,CC(=O)N1[CH]CC(Br)C1 + [H],3.974
C-N,C[C]=O + BrC1CC[N]C1,3.908
C-C,[CH3] + O=[C]N1CCC(Br)C1,3.827
C-H,CC(=O)N1[CH]C(Br)CC1 + [H],3.786
C-Br,CC(=O)N1C[CH]CC1 + [Br],3.044